Conformers of COC/C=C/[C@@H](C=O)[N+](=O)[O-] (computed, isolated molecules, atoms numbered as in the SMILES, hydrogens last, ±0.1 kcal/mol)

{"conformer": "1", "shape": "C1-O2-C3-C4 -179°; O2-C3-C4-C5 0°; C4-C5-C6-C7 113°; C5-C6-C7-O8 -104°; C5-C6-N9-O10 -64°", "energy_above_the_lowest_kcal_per_mol": 0.00}
{"conformer": "2", "shape": "C1-O2-C3-C4 178°; O2-C3-C4-C5 -2°; C4-C5-C6-C7 121°; C5-C6-C7-O8 -42°; C5-C6-N9-O10 108°", "energy_above_the_lowest_kcal_per_mol": 0.75}
{"conformer": "3", "shape": "C1-O2-C3-C4 -83°; O2-C3-C4-C5 -9°; C4-C5-C6-C7 116°; C5-C6-C7-O8 -103°; C5-C6-N9-O10 119°", "energy_above_the_lowest_kcal_per_mol": 0.78}
{"conformer": "4", "shape": "C1-O2-C3-C4 -70°; O2-C3-C4-C5 125°; C4-C5-C6-C7 115°; C5-C6-C7-O8 -93°; C5-C6-N9-O10 119°", "energy_above_the_lowest_kcal_per_mol": 0.93}
{"conformer": "5", "shape": "C1-O2-C3-C4 -177°; O2-C3-C4-C5 -128°; C4-C5-C6-C7 115°; C5-C6-C7-O8 -98°; C5-C6-N9-O10 -59°", "energy_above_the_lowest_kcal_per_mol": 1.01}